**Geometry and vibrations, computed (isolated molecules, Å, at the energy minimum)**

O=C(N[C@H]1CCCNC1)[C@@H]1CCCC[C@@H]1C(=O)c1cnns1, C15H22N4O2S

Vibrational wavenumbers, cm⁻¹: 21, 32, 41, 48, 70, 82, 93, 120, 141, 149, 181, 201, 226, 235, 242, 271, 303, 314, 340, 358, 395, 425, 435, 468, 488, 498, 503, 509, 558, 593, 629, 641, 671, 695, 748, 767, 777, 793, 794, 806, 836, 861, 870, 883, 887, 892, 901, 919, 926, 934, 944, 963, 1001, 1028, 1055, 1056, 1062, 1080, 1093, 1105, 1112, 1121, 1133, 1148, 1162, 1181, 1185, 1215, 1220, 1226, 1232, 1262, 1268, 1288, 1294, 1309, 1316, 1320, 1329, 1340, 1355, 1361, 1366, 1372, 1373, 1390, 1396, 1397, 1401, 1424, 1431, 1483, 1487, 1487, 1490, 1494, 1496, 1502, 1505, 1514, 1518, 1540, 1724, 1728, 2940, 2963, 2989, 3007, 3016, 3029, 3044, 3047, 3052, 3061, 3077, 3081, 3085, 3086, 3094, 3098, 3099, 3106, 3122, 3240, 3544, 3612
Zero-point energy: 976.4 kJ/mol
Entropy at 298.15 K (vibrations below 60 cm^-1 counted as 60): 611.1 J/(mol K)
Rotational constants (GHz): 0.369, 0.173, 0.127

44
C15H22N4O2S
C -3.569 1.427 -2.719
C 0.827 3.482 0.161
N 1.416 -0.639 0.712
C 1.586 -4.141 0.771
C -1.490 2.620 -0.319
H 0.324 -2.920 2.967
C -0.876 1.490 -1.165
H 3.623 -1.657 1.706
H 1.601 -4.804 -0.094
H 1.527 -0.817 2.763
H -1.003 4.622 0.300
H -0.639 -1.799 2.007
H 2.858 -2.888 2.733
C 0.572 0.414 0.640
H -0.793 1.866 -2.194
C -1.780 0.280 -1.224
O -1.476 -0.798 -0.752
S -4.277 -0.779 -1.848
H 0.776 3.165 1.204
C 1.485 -1.475 1.897
C 0.252 -3.416 0.868
H -2.471 2.887 -0.714
H 2.418 2.092 -0.320
N 2.662 -3.161 0.624
H 1.547 2.716 -1.712
N -4.811 1.197 -3.227
H 3.542 -3.632 0.470
H 1.729 -4.759 1.672
H 1.476 4.358 0.114
H 1.751 -1.064 -0.138
H -0.550 -4.138 1.022
N -5.316 0.069 -2.846
H -1.622 2.261 0.700
C 0.539 1.108 -0.715
C -0.573 3.839 -0.325
H -0.511 4.240 -1.343
C -3.088 0.425 -1.910
H 0.950 0.414 -1.453
C 1.426 2.363 -0.683
H 0.049 -2.905 -0.073
C 2.755 -2.308 1.805
C 0.269 -2.399 2.006
O -0.048 0.824 1.613
H -3.062 2.341 -2.979

O=C(N[C@@H]1CCCNC1)[C@@H]1CCCC[C@@H]1C(=O)c1cnns1, C15H22N4O2S

Vibrational wavenumbers, cm⁻¹: 8, 29, 37, 60, 72, 85, 90, 102, 138, 151, 176, 212, 231, 244, 260, 269, 288, 343, 359, 392, 405, 422, 456, 467, 467, 496, 500, 538, 548, 571, 626, 626, 640, 672, 684, 759, 785, 789, 795, 814, 832, 862, 871, 876, 884, 893, 900, 910, 924, 926, 951, 971, 1000, 1027, 1052, 1059, 1065, 1080, 1087, 1103, 1108, 1124, 1132, 1148, 1164, 1185, 1187, 1207, 1217, 1236, 1252, 1256, 1263, 1288, 1294, 1306, 1316, 1317, 1330, 1336, 1343, 1355, 1359, 1371, 1373, 1381, 1390, 1394, 1402, 1407, 1425, 1483, 1486, 1491, 1493, 1495, 1502, 1503, 1514, 1515, 1516, 1550, 1705, 1744, 2948, 2969, 2985, 3018, 3025, 3033, 3034, 3043, 3047, 3047, 3065, 3081, 3086, 3089, 3090, 3093, 3097, 3101, 3108, 3233, 3543, 3626
Zero-point energy: 975.6 kJ/mol
Entropy at 298.15 K (vibrations below 60 cm^-1 counted as 60): 609.8 J/(mol K)
Rotational constants (GHz): 0.432, 0.162, 0.140

44
C15H22N4O2S
H 3.844 1.085 -0.533
O -0.188 -3.303 2.252
S -0.009 -5.081 -0.255
H -3.193 0.283 0.107
H -2.338 2.276 1.277
C 2.347 3.421 -1.021
H -0.041 1.201 -1.133
C 2.383 2.497 0.188
N 1.467 2.850 -2.040
C -0.847 -2.930 1.307
H -1.763 -1.385 -0.859
H -2.620 -1.806 1.355
N -1.001 -5.672 -1.466
C -1.358 -0.797 -0.031
H -3.077 -3.377 -0.638
C 1.995 1.580 -2.528
H 1.966 4.402 -0.741
C -1.547 -1.580 1.281
O 0.883 -1.620 -0.069
H -0.694 1.673 1.167
C -1.143 -0.742 2.489
H 1.361 3.498 -2.809
H 1.381 1.232 -3.357
H -2.984 0.353 2.681
H -2.014 1.089 -0.888
H 2.322 -0.393 -1.713
C -2.186 -3.984 -0.654
H 3.370 3.553 -1.404
C -1.920 0.567 2.538
H 2.710 0.390 0.618
H 3.034 1.665 -2.877
N -2.105 -5.006 -1.552
C -1.739 1.365 1.252
C 2.797 1.084 -0.217
H 3.070 2.892 0.936
C 0.132 -0.692 -0.349
H -1.297 -1.322 3.398
N 0.558 0.404 -1.004
H 1.390 2.476 0.641
C 1.950 0.576 -1.385
H -0.070 -0.544 2.429
H -1.599 1.158 3.396
C -2.129 0.524 0.040
C -1.096 -3.860 0.171

C=C[C@H](OC)OC(C)=N, C6H11NO2

Vibrational wavenumbers, cm⁻¹: 62, 67, 86, 119, 132, 166, 207, 262, 327, 364, 415, 496, 565, 572, 594, 706, 856, 926, 939, 959, 979, 1009, 1043, 1057, 1072, 1118, 1161, 1185, 1207, 1255, 1311, 1355, 1376, 1394, 1438, 1472, 1482, 1485, 1492, 1499, 1521, 1700, 1708, 3020, 3057, 3072, 3092, 3133, 3153, 3154, 3155, 3182, 3248, 3529
Zero-point energy: 442.2 kJ/mol
Entropy at 298.15 K (vibrations below 60 cm^-1 counted as 60): 424.8 J/(mol K)
Rotational constants (GHz): 1.897, 1.338, 0.922

20
C6H11NO2
H 1.933 -0.133 -3.014
C 0.862 0.088 -1.174
H 1.870 0.177 3.324
C 0.399 -0.388 1.930
H 1.885 1.613 -1.536
H 1.298 1.495 2.157
H -2.762 1.054 0.141
H 0.326 -1.420 2.250
H -0.505 1.073 0.636
O -1.749 -0.520 1.028
H -3.673 -0.446 0.427
C 1.232 0.474 2.505
C -2.718 -0.038 0.114
C -0.487 -0.007 0.794
H 0.362 -0.960 -2.958
C 1.251 -0.700 -2.387
O -0.006 -0.619 -0.424
N 1.251 1.249 -0.834
H -2.497 -0.365 -0.902
H 1.728 -1.629 -2.080